# Enthalpies of isomers (calculated, isolated molecules, 298.15 K, ±1.3 kJ/mol)

## C11H14O2S

isomer: relative enthalpy (kJ/mol)
C[S@@](=O)[C@@H](O)/C=C\Cc1ccccc1: 6
C[S@@](=O)[C@H](O)/C=C/Cc1ccccc1: 3
C[S@@](=O)[C@H](O)/C=C\Cc1ccccc1: 7
C[S@@](=O)[C@@H](O)/C=C/Cc1ccccc1: 0

## C8H12

C#C/C=C/C(C)(C)C: 19
C=C/C=C/[C@@H]1C[C@@H]1C: 0